Geometry and vibrations of O=[N+]([O-])c1ccc(Cl)s1, C4H2ClNO2S, computed (isolated molecules, Å, at the energy minimum)

11
C4H2ClNO2S
O -2.263 0.897 -1.533
N -2.037 0.636 -0.361
O -2.844 0.713 0.558
C -0.712 0.203 -0.021
C 0.332 0.046 -0.884
C 1.495 -0.392 -0.205
C 1.266 -0.543 1.136
Cl 2.400 -1.049 2.305
S -0.340 -0.165 1.611
H 0.254 0.240 -1.941
H 2.448 -0.586 -0.668

Harmonic vibrations (cm^-1): 83, 110, 156, 262, 280, 334, 470, 486, 527, 556, 685, 743, 757, 824, 827, 916, 1023, 1077, 1153, 1242, 1364, 1387, 1455, 1570, 1591, 3239, 3252
Zero-point energy: 158 kJ/mol
Entropy at 298.15 K (vibrations below 60 cm^-1 counted as 60): 373.6 J/(mol K)
Rotational constants (GHz): 3.663, 0.686, 0.578